Isomers, computed (isolated molecules, 298.15 K):

**C15H20O (±0.03 eV)**

isomer                             enthalpy above the lowest of these (eV)
CC(=O)c1c(C(C)C)ccc2c1CCCC2        0.000
CC(C)c1ccc2cc(C(C)(C)C)oc2c1       0.114
CC(C)c1cc2ccc(C(C)(C)C)cc2o1       0.181
CC(=O)c1cccc(/C=C/CC(C)(C)C)c1     0.479
CC(=O)C/C=C/c1cccc(C(C)(C)C)c1     0.637
CC(C)c1cccc(CC(=O)C2CCC2)c1        0.987
c1ccc(O[C@@]23CCCCCC[C@@H]2C3)cc1  1.442
C#CC(C)(C)c1ccccc1CCOCC            2.616

**C9H10F3N (±0.02 eV)**

isomer                 enthalpy above the lowest of these (eV)
Cc1cccc(NCC(F)(F)F)c1  0.000
CC(C)c1cccnc1C(F)(F)F  0.116

**C8H9NS2 (±0.009 eV)**

isomer              enthalpy above the lowest of these (eV)
CS/N=C/C=C/c1cccs1  0.000
CS/N=C\C=C\c1cccs1  0.033
CS/N=C/C=C\c1cccs1  0.119
CS/N=C\C=C/c1cccs1  0.174